Reaction enthalpies from bond strengths, computed (gas phase, 298.15 K, bond dissociation enthalpies in kJ/mol, machine-learned potential, ±2 kJ/mol):

CC#CCC=NO + ClCl (chlorine) -> Cl (hydrogen chloride) + CC#CC(Cl)C=NO
Broken: H-C in CC#CCC=NO 330.4, Cl-Cl in ClCl (chlorine) 242.0
Formed: H-Cl in Cl (hydrogen chloride) 431.1, C-Cl in CC#CC(Cl)C=NO 247.8
ΔH = 572.4 - 678.9 = -106.5 kJ/mol

CC(=NO)C(=O)O + F (hydrogen fluoride) -> CC(F)=NO + O=CO (formic acid)
Broken: C-C in CC(=NO)C(=O)O 404.8, F-H in F (hydrogen fluoride) 570.3
Formed: C-F in CC(F)=NO 506.0, C-H in O=CO (formic acid) 411.6
ΔH = 975.1 - 917.6 = 57.5 kJ/mol

CC(=NO)C(F)F + ClCl (chlorine) -> FC(F)Cl + CC(Cl)=NO
Broken: C-C in CC(=NO)C(F)F 413.7, Cl-Cl in ClCl (chlorine) 242.0
Formed: C-Cl in FC(F)Cl 360.9, C-Cl in CC(Cl)=NO 377.4
ΔH = 655.7 - 738.3 = -82.6 kJ/mol

CC(=NO)P(C)C + C (methane) -> CP(C)C + CC=NO
Broken: P-C in CC(=NO)P(C)C 326.1, C-H in C (methane) 438.0
Formed: P-C in CP(C)C 310.6, C-H in CC=NO 435.7
ΔH = 764.1 - 746.3 = 17.8 kJ/mol